**Bond lengths and angles, calculated (gas phase, atoms numbered as in the SMILES, hydrogens last)**

F[C@H]1C[C@@H]1Br:

bond	length (Å)
F1-C2	1.363
C2-C3	1.492
C3-C4	1.507
C4-Br5	1.904
C4-C2	1.482
C2-H6	1.079
C3-H7	1.080
C3-H8	1.079
C4-H9	1.078

angle	value (degrees)
F1-C2-C3	117.5
F1-C2-C4	116.9
C3-C2-C4	60.9
C2-C3-C4	59.2
C3-C4-Br5	119.9
C3-C4-C2	59.9
Br5-C4-C2	119.2

CC(=O)O[C@H]1C=C([S@@](C)=O)C1:

bond	length (Å)
C1-C2	1.498
C2=O3	1.204
C2-O4	1.350
O4-C5	1.427
C5-C6	1.506
C6=C7	1.340
C7-S8	1.762
S8-C9	1.800
S8=O10	1.478
C7-C11	1.519
C11-C5	1.557
C1-H12	1.089
C1-H13	1.087
C1-H14	1.084
C5-H15	1.088
C6-H16	1.078
C9-H17	1.088
C9-H18	1.087
C9-H19	1.089
C11-H20	1.088
C11-H21	1.088

angle	value (degrees)
C1-C2-O3	125.9
C1-C2-O4	111.1
O3-C2-O4	123.0
C2-O4-C5	114.4
O4-C5-C6	112.5
O4-C5-C11	115.8
C6-C5-C11	87.7
C5-C6-C7	92.5
C6-C7-S8	129.4
C6-C7-C11	95.6
S8-C7-C11	134.9
C7-S8-C9	95.4
C7-S8-O10	106.7
C9-S8-O10	107.6

[N-]=[N+]=NC(=O)[C@H]1C[C@@H](C(=O)O)CO1:

bond	length (Å)
N1=N2	1.122
N2=N3	1.251
N3-C4	1.420
C4=O5	1.203
C4-C6	1.520
C6-C7	1.530
C7-C8	1.528
C8-C9	1.509
C9=O10	1.203
C9-O11	1.346
C8-C12	1.551
C12-O13	1.428
O13-C6	1.402
C6-H14	1.088
C7-H15	1.086
C7-H16	1.087
C8-H17	1.089
O11-H18	0.966
C12-H19	1.087
C12-H20	1.088

angle	value (degrees)
N1-N2-N3	175.5
N2-N3-C4	111.7
N3-C4-O5	124.7
N3-C4-C6	110.4
O5-C4-C6	124.8
C4-C6-C7	110.7
C4-C6-O13	111.1
C7-C6-O13	104.6
C6-C7-C8	101.7
C7-C8-C9	111.9
C7-C8-C12	103.8
C9-C8-C12	111.9
C8-C9-O10	126.1
C8-C9-O11	111.1

O=C(CCc1ccccc1)CO[N+](=O)[O-]:

bond	length (Å)
O1=C2	1.207
C2-C3	1.512
C3-C4	1.538
C4-C5	1.505
C5:C6	1.397
C6:C7	1.389
C7:C8	1.393
C8:C9	1.389
C9:C10	1.392
C2-C11	1.518
C11-O12	1.419
O12-N13	1.413
N13=O14	1.194
N13-O15	1.204
C10:C5	1.392
C3-H16	1.090
C3-H17	1.092
C4-H18	1.090
C4-H19	1.091
C6-H20	1.083
C7-H21	1.081
C8-H22	1.081
C9-H23	1.081
C10-H24	1.082
C11-H25	1.089
C11-H26	1.092

angle	value (degrees)
O1-C2-C3	122.5
O1-C2-C11	121.2
C3-C2-C11	116.3
C2-C3-C4	111.0
C3-C4-C5	112.0
C4-C5-C6	120.2
C4-C5-C10	121.0
C6-C5-C10	118.7
C5-C6-C7	120.8
C6-C7-C8	120.0
C7-C8-C9	119.7
C8-C9-C10	120.1
C9-C10-C5	120.7
C2-C11-O12	112.5

O=C(Br)/C=C\[C@H](O)CCO:

bond	length (Å)
O1=C2	1.189
C2-Br3	1.964
C2-C4	1.466
C4=C5	1.341
C5-C6	1.496
C6-O7	1.417
C6-C8	1.532
C8-C9	1.513
C9-O10	1.431
C4-H11	1.078
C5-H12	1.084
C6-H13	1.095
O7-H14	0.964
C8-H15	1.091
C8-H16	1.090
C9-H17	1.092
C9-H18	1.093
O10-H19	0.958

angle	value (degrees)
O1-C2-Br3	119.8
O1-C2-C4	128.4
Br3-C2-C4	111.8
C2-C4-C5	122.3
C4-C5-C6	127.7
C5-C6-O7	105.7
C5-C6-C8	111.2
O7-C6-C8	111.8
C6-C8-C9	112.0
C8-C9-O10	108.4

CS(=O)(=O)[C@H]1CCN(Cc2ccccc2)C1:

bond	length (Å)
C1-S2	1.767
S2=O3	1.436
S2=O4	1.436
S2-C5	1.784
C5-C6	1.542
C6-C7	1.528
C7-N8	1.457
N8-C9	1.453
C9-C10	1.505
C10:C11	1.396
C11:C12	1.388
C12:C13	1.393
C13:C14	1.389
C14:C15	1.393
N8-C16	1.457
C16-C5	1.530
C15:C10	1.391
C1-H17	1.086
C1-H18	1.085
C1-H19	1.088
C5-H20	1.090
C6-H21	1.088
C6-H22	1.086
C7-H23	1.102
C7-H24	1.089
C9-H25	1.092
C9-H26	1.102
C11-H27	1.083
C12-H28	1.081
C13-H29	1.081
C14-H30	1.081
C15-H31	1.083
C16-H32	1.089
C16-H33	1.102

angle	value (degrees)
C1-S2-O3	107.7
C1-S2-O4	108.0
C1-S2-C5	105.7
O3-S2-O4	119.8
O3-S2-C5	107.1
O4-S2-C5	107.6
S2-C5-C6	113.5
S2-C5-C16	112.4
C6-C5-C16	105.0
C5-C6-C7	103.5
C6-C7-N8	103.0
C7-N8-C9	113.8
C7-N8-C16	104.0
C9-N8-C16	113.3